# Bond strengths, calculated (isolated molecules, 298.15 K, some bonds left out, from a machine-learned potential, ±0.6 kcal/mol)

## O=C(CO[N+](=O)[O-])C[N+](=O)[O-]

bond: radicals formed | bond dissociation enthalpy (kcal/mol)
- C-C: O=[C]C[N+](=O)[O-] + [CH2]O[N+](=O)[O-] | 81.6
- C-O: [CH2]C(=O)C[N+](=O)[O-] + [O][N+](=O)[O-] | 72.1
- C-C: O=[C]CO[N+](=O)[O-] + [CH2][N+](=O)[O-] | 79.9
- C-H: O=C([CH][N+](=O)[O-])CO[N+](=O)[O-] + hydrogen atom, [H] | 95.2
- N-O: [O]CC(=O)C[N+](=O)[O-] + O=[N+][O-] | 39.1
- C-N: [CH2]C(=O)CO[N+](=O)[O-] + O=[N+][O-] | 49.4

## CC(=O)Nc1cccc(NC(=O)CN)c1

- C-C: methyl radical, [CH3] + NCC(=O)Nc1cccc(N[C]=O)c1 | 87.8
- C-N: acetyl radical, C[C]=O + [NH]c1cccc(NC(=O)CN)c1 | 83.8
- C-N: CC([NH])=O + NCC(=O)Nc1c[c]ccc1 | 110.5
- C-N: CC(=O)Nc1c[c]ccc1 + [NH]C(=O)CN | 113.4
- C-N: CC(=O)Nc1cccc([NH])c1 + NC[C]=O | 86.1
- C-C: CC(=O)Nc1cccc(N[C]=O)c1 + [CH2]N | 83.0
- C-N: [CH2]C(=O)Nc1cccc(NC(C)=O)c1 + amino radical, [NH2] | 84.6
- C-H: [CH2]C(=O)Nc1cccc(NC(=O)CN)c1 + hydrogen atom, [H] | 97.9
- N-H: CC(=O)[N]c1cccc(NC(=O)CN)c1 + hydrogen atom, [H] | 96.9
- C-H: CC(=O)Nc1[c]ccc(NC(=O)CN)c1 + hydrogen atom, [H] | 113.9
- C-H: CC(=O)Nc1c[c]cc(NC(=O)CN)c1 + hydrogen atom, [H] | 112.7
- C-H: CC(=O)Nc1cc[c]c(NC(=O)CN)c1 + hydrogen atom, [H] | 113.9
- N-H: CC(=O)Nc1cccc([N]C(=O)CN)c1 + hydrogen atom, [H] | 99.4
- C-H: CC(=O)Nc1cccc(NC(=O)[CH]N)c1 + hydrogen atom, [H] | 85.6
- N-H: CC(=O)Nc1cccc(NC(=O)C[NH])c1 + hydrogen atom, [H] | 100.3
- C-H: CC(=O)Nc1[c]c(NC(=O)CN)ccc1 + hydrogen atom, [H] | 113.5

## CSc1ccc2ccc(C#N)nc2c1

- C-S: methyl radical, [CH3] + N#Cc1ccc2ccc([S])cc2n1 | 70.1
- C-S: C[S] + N#Cc1ccc2cc[c]cc2n1 | 88.1
- C-C: CSc1ccc2cc[c]nc2c1 + [C]#N | 125.2
- C-H: [CH2]Sc1ccc2ccc(C#N)nc2c1 + hydrogen atom, [H] | 95.0
- C-H: CSc1[c]cc2ccc(C#N)nc2c1 + hydrogen atom, [H] | 113.8
- C-H: CSc1c[c]c2ccc(C#N)nc2c1 + hydrogen atom, [H] | 113.3
- C-H: CSc1ccc2[c]cc(C#N)nc2c1 + hydrogen atom, [H] | 113.1
- C-H: CSc1ccc2c[c]c(C#N)nc2c1 + hydrogen atom, [H] | 114.9
- C-H: CSc1[c]c2nc(C#N)ccc2cc1 + hydrogen atom, [H] | 115.0

## CN(C)c1cc(Cc2ccccc2)nc(C#N)n1

- C-N: methyl radical, [CH3] + C[N]c1cc(Cc2ccccc2)nc(C#N)n1 | 81.8
- C-N: C[N]C + N#Cc1n[c]cc(Cc2ccccc2)n1 | 102.5
- C-C: CN(C)c1c[c]nc(C#N)n1 + benzyl radical, [CH2]c1ccccc1 | 90.4
- C-C: [CH2]c1cc(N(C)C)nc(C#N)n1 + phenyl radical, [c]1ccccc1 | 94.5
- C-C: CN(C)c1cc(Cc2ccccc2)n[c]n1 + [C]#N | 125.8
- C-H: [CH2]N(C)c1cc(Cc2ccccc2)nc(C#N)n1 + hydrogen atom, [H] | 91.6
- C-H: CN(C)c1[c]c(Cc2ccccc2)nc(C#N)n1 + hydrogen atom, [H] | 113.0
- C-H: CN(C)c1cc([CH]c2ccccc2)nc(C#N)n1 + hydrogen atom, [H] | 85.5
- C-H: CN(C)c1cc(Cc2[c]cccc2)nc(C#N)n1 + hydrogen atom, [H] | 112.9
- C-H: CN(C)c1cc(Cc2c[c]ccc2)nc(C#N)n1 + hydrogen atom, [H] | 112.7
- C-H: CN(C)c1cc(Cc2cc[c]cc2)nc(C#N)n1 + hydrogen atom, [H] | 113.0

## CON1CC(Cl)CC1=O

- C-O: methyl radical, [CH3] + [O]N1CC(Cl)CC1=O | 58.0
- N-O: methoxy radical, C[O] + O=C1CC(Cl)C[N]1 | 59.8
- C-Cl: CON1C[CH]CC1=O + chlorine atom, [Cl] | 82.3
- C-H: [CH2]ON1CC(Cl)CC1=O + hydrogen atom, [H] | 99.1
- C-H: CON1[CH]C(Cl)CC1=O + hydrogen atom, [H] | 91.4
- C-H: CON1C[C](Cl)CC1=O + hydrogen atom, [H] | 96.5
- C-H: CON1CC(Cl)[CH]C1=O + hydrogen atom, [H] | 95.4

## C=CNC(C=C)c1ccc(OC)cc1

- C-N: vinyl radical, [CH]=C + C=CC([NH])c1ccc(OC)cc1 | 100.4
- C-N: C=C[NH] + C=C[CH]c1ccc(OC)cc1 | 50.3
- C-C: C=CN[CH]c1ccc(OC)cc1 + vinyl radical, [CH]=C | 82.0
- C-C: C=C[CH]NC=C + COc1cc[c]cc1 | 81.8
- C-O: C=CNC(C=C)c1cc[c]cc1 + methoxy radical, C[O] | 101.8
- C-O: C=CNC(C=C)c1ccc([O])cc1 + methyl radical, [CH3] | 63.8
- C-H: [CH]=CNC(C=C)c1ccc(OC)cc1 + hydrogen atom, [H] | 114.0
- C-H: C=[C]NC(C=C)c1ccc(OC)cc1 + hydrogen atom, [H] | 107.9
- N-H: C=C[N]C(C=C)c1ccc(OC)cc1 + hydrogen atom, [H] | 86.6
- C-H: C=CN[C](C=C)c1ccc(OC)cc1 + hydrogen atom, [H] | 74.7
- C-H: C=[C]C(NC=C)c1ccc(OC)cc1 + hydrogen atom, [H] | 109.3
- C-H: [CH]=CC(NC=C)c1ccc(OC)cc1 + hydrogen atom, [H] | 111.7
- C-H: C=CNC(C=C)c1[c]cc(OC)cc1 + hydrogen atom, [H] | 112.6
- C-H: C=CNC(C=C)c1c[c]c(OC)cc1 + hydrogen atom, [H] | 112.3
- C-H: [CH2]Oc1ccc(C(C=C)NC=C)cc1 + hydrogen atom, [H] | 97.5

## O=[N+]([O-])C1CCC=CC1c1ccncc1

- C-C: O=[N+]([O-])C1[CH]C=CCC1 + [c]1ccncc1 | 87.9
- C-H: O=[N+]([O-])[C]1CCC=CC1c1ccncc1 + hydrogen atom, [H] | 94.6
- C-H: O=[N+]([O-])C1[CH]CC=CC1c1ccncc1 + hydrogen atom, [H] | 100.8
- C-H: O=[N+]([O-])C1C[CH]C=CC1c1ccncc1 + hydrogen atom, [H] | 84.3
- C-H: O=[N+]([O-])C1CC[C]=CC1c1ccncc1 + hydrogen atom, [H] | 110.4
- C-H: O=[N+]([O-])C1CCC=[C]C1c1ccncc1 + hydrogen atom, [H] | 110.9
- C-H: O=[N+]([O-])C1CCC=C[C]1c1ccncc1 + hydrogen atom, [H] | 78.8
- C-H: O=[N+]([O-])C1CCC=CC1c1[c]cncc1 + hydrogen atom, [H] | 113.2
- C-H: O=[N+]([O-])C1CCC=CC1c1c[c]ncc1 + hydrogen atom, [H] | 107.4
- C-N: O=[N+][O-] + [CH]1CCC=CC1c1ccncc1 | 62.7

## C=C(C)c1ccno1

- C-C: C=[C]c1ccno1 + methyl radical, [CH3] | 97.3
- C-C: C=[C]C + [c]1ccno1 | 122.5
- C-H: [CH]=C(C)c1ccno1 + hydrogen atom, [H] | 113.2
- C-H: [CH2]C(=C)c1ccno1 + hydrogen atom, [H] | 89.9
- C-H: C=C(C)c1[c]cno1 + hydrogen atom, [H] | 121.2
- C-H: C=C(C)c1c[c]no1 + hydrogen atom, [H] | 116.9